Conformers of N#CC/C(=C\CN)C1CC1 (computed, gas phase, atoms numbered as in the SMILES, hydrogens last, ±0.1 kcal/mol):

conformer: shape | energy above the lowest (kcal/mol)
1: C2-C3-C4-C5 102°; C4-C5-C6-N7 70°; C5-C6-N7-H16 173°; C3-C4-C8-C9 84° | 0.00
2: C2-C3-C4-C5 -76°; C4-C5-C6-N7 103°; C5-C6-N7-H16 57°; C3-C4-C8-C9 -149° | 0.23
3: C2-C3-C4-C5 121°; C4-C5-C6-N7 -59°; C5-C6-N7-H16 -54°; C3-C4-C8-C9 -152° | 0.30
4: C2-C3-C4-C5 119°; C4-C5-C6-N7 -114°; C5-C6-N7-H16 54°; C3-C4-C8-C9 -152° | 0.31